## Conformers (calculated, gas phase, atoms numbered as in the SMILES, hydrogens last, machine-learned potential, ±0.004 eV)

### NS(=O)(=O)[C@@H]1CCCC[C@]23CCCCS[C@@H]2CCCC[C@@H]13

{"conformer": "1", "shape": "H22-N1-S2-O3 125°; N1-S2-C5-C6 -62°", "delta_e_ev": 0.000}
{"conformer": "2", "shape": "H22-N1-S2-O3 126°; N1-S2-C5-C6 -142°", "delta_e_ev": 0.033}
{"conformer": "3", "shape": "H22-N1-S2-O3 117°; N1-S2-C5-C6 -50°", "delta_e_ev": 0.053}
{"conformer": "4", "shape": "H22-N1-S2-O3 128°; N1-S2-C5-C6 -62°", "delta_e_ev": 0.069}
{"conformer": "5", "shape": "H22-N1-S2-O3 135°; N1-S2-C5-C6 62°", "delta_e_ev": 0.078}

### NS(=O)(=O)[C@@H]1CCCC[C@@H]2C[C@@H]3CCNC[C@@H]3[C@@H]21

{"conformer": "1", "shape": "H19-N1-S2-O3 -122°; N1-S2-C5-C6 -65°", "delta_e_ev": 0.000}
{"conformer": "2", "shape": "H19-N1-S2-O3 7°; N1-S2-C5-C6 -174°", "delta_e_ev": 0.042}
{"conformer": "3", "shape": "H19-N1-S2-O3 -125°; N1-S2-C5-C6 -180°", "delta_e_ev": 0.044}
{"conformer": "4", "shape": "H19-N1-S2-O3 4°; N1-S2-C5-C6 56°", "delta_e_ev": 0.067}
{"conformer": "5", "shape": "H19-N1-S2-O3 -126°; N1-S2-C5-C6 -178°", "delta_e_ev": 0.160}

### NS(=O)(=O)[C@@H]1CCCC[C@@H]2C[C@@H]3CCNC[C@H]3[C@@H]21

{"conformer": "1", "shape": "H19-N1-S2-O3 7°; N1-S2-C5-C6 -67°; C11 on C12 equatorial; C18 on C17 equatorial", "delta_e_ev": 0.000}
{"conformer": "2", "shape": "H19-N1-S2-O3 4°; N1-S2-C5-C6 -172°; C11 on C12 equatorial; C18 on C17 equatorial", "delta_e_ev": 0.036}
{"conformer": "3", "shape": "H19-N1-S2-O3 4°; N1-S2-C5-C6 50°; C11 on C12 equatorial; C18 on C17 equatorial", "delta_e_ev": 0.070}
{"conformer": "4", "shape": "H19-N1-S2-O3 -11°; N1-S2-C5-C6 -39°; C11 on C12 equatorial; C18 on C17 equatorial", "delta_e_ev": 0.121}
{"conformer": "5", "shape": "H19-N1-S2-O3 130°; N1-S2-C5-C6 -66°; C11 on C12 equatorial; C18 on C17 equatorial", "delta_e_ev": 0.136}

### NS(=O)(=O)[C@@H]1CCCC[C@@H]2C[C@H]3CCNC[C@H]3[C@@H]21

{"conformer": "1", "shape": "H19-N1-S2-O3 -123°; N1-S2-C5-C6 -64°; C11 on C12 axial; C18 on C17 equatorial", "delta_e_ev": 0.000}
{"conformer": "2", "shape": "H19-N1-S2-O3 -138°; N1-S2-C5-C6 52°; C11 on C12 axial; C18 on C17 equatorial", "delta_e_ev": 0.019}
{"conformer": "3", "shape": "H19-N1-S2-O3 133°; N1-S2-C5-C6 -64°", "delta_e_ev": 0.061}
{"conformer": "4", "shape": "H19-N1-S2-O3 125°; N1-S2-C5-C6 55°; C11 on C12 axial; C18 on C17 equatorial", "delta_e_ev": 0.073}
{"conformer": "5", "shape": "H19-N1-S2-O3 132°; N1-S2-C5-C6 -176°", "delta_e_ev": 0.121}

### NS(=O)(=O)[C@@H]1CCCC[C@@H]2OCC[C@H]21

{"conformer": "1", "shape": "H15-N1-S2-O3 -128°; N1-S2-C5-C6 -60°", "delta_e_ev": 0.000}
{"conformer": "2", "shape": "H15-N1-S2-O3 -126°; N1-S2-C5-C6 66°", "delta_e_ev": 0.029}
{"conformer": "3", "shape": "H15-N1-S2-O3 -130°; N1-S2-C5-C6 -168°", "delta_e_ev": 0.047}
{"conformer": "4", "shape": "H15-N1-S2-O3 129°; N1-S2-C5-C6 65°", "delta_e_ev": 0.068}
{"conformer": "5", "shape": "H15-N1-S2-O3 -3°; N1-S2-C5-C6 -48°", "delta_e_ev": 0.079}

### NS(=O)(=O)[C@@H]1CCCC[C@H]2OCC[C@@H]12

{"conformer": "1", "shape": "H15-N1-S2-O3 4°; N1-S2-C5-C6 -60°", "delta_e_ev": 0.000}
{"conformer": "2", "shape": "H15-N1-S2-O3 7°; N1-S2-C5-C6 60°", "delta_e_ev": 0.008}
{"conformer": "3", "shape": "H15-N1-S2-O3 131°; N1-S2-C5-C6 -161°", "delta_e_ev": 0.033}
{"conformer": "4", "shape": "H15-N1-S2-O3 124°; N1-S2-C5-C6 -54°", "delta_e_ev": 0.101}
{"conformer": "5", "shape": "H15-N1-S2-O3 -4°; N1-S2-C5-C6 -61°", "delta_e_ev": 0.105}